Relaxed molecules: computed positions (Å); atoms in no particular order

atom x y z
H1 1.491 -2.420 -0.604
H2 1.401 0.325 1.995
C3 2.236 0.396 1.300
O4 -0.967 2.044 -2.066
H5 2.405 1.450 1.090
H6 2.582 -2.304 0.778
H7 0.538 -0.297 -1.683
F8 -4.092 -0.304 0.162
F9 -2.629 -0.856 -1.323
C10 -2.810 -0.170 -0.186
H11 2.785 -0.299 -0.659
C12 -2.452 1.284 -0.358
C13 1.937 -0.379 0.029
H14 -2.466 1.748 0.626
N15 -0.016 1.046 -0.225
C16 0.750 0.152 -0.707
F17 -2.080 -0.774 0.756
H18 3.123 -0.012 1.783
H19 0.856 -1.990 0.987
C20 1.702 -1.867 0.311
H21 -3.202 1.743 -0.996
C22 -1.093 1.482 -1.007

Bonds of each atom but hydrogen, with their lengths:
C3: H2 1.089, H5 1.088, C13 1.518, H18 1.089
O4: C22 1.205
F8: C10 1.335
F9: C10 1.340
C10: F8 1.335, F9 1.340, C12 1.507, F17 1.336
C12: C10 1.507, H14 1.088, H21 1.086, C22 1.519
C13: C3 1.518, H11 1.095, C16 1.494, C20 1.533
N15: C16 1.272, C22 1.401
C16: H7 1.095, C13 1.494, N15 1.272
F17: C10 1.336
C20: H1 1.090, H6 1.088, C13 1.533, H19 1.090
C22: O4 1.205, C12 1.519, N15 1.401

Double bonds: O4=C22, N15=C16

SMILES: CC(C)/C=N/C(=O)CC(F)(F)F

Atoms in the order of the SMILES: C20, C13, C3, C16, N15, C22, O4, C12, C10, F8, F17, F9

atom x y z
H1 -2.381 2.151 -2.850
C2 0.645 -0.574 0.913
H3 0.241 -1.283 -2.879
C4 -0.452 0.112 -1.367
F5 1.409 -0.308 4.467
H6 0.921 -1.928 2.497
H7 -1.341 0.253 -4.517
C8 -0.349 -0.425 -2.614
C9 1.242 -0.931 2.196
H10 1.183 1.068 3.020
H11 2.329 -0.943 2.115
C12 0.834 0.067 3.265
H13 -0.247 0.081 3.396
C14 -1.172 0.375 -3.462
O15 -1.285 1.194 -1.386
C16 -1.708 1.334 -2.668
C17 0.129 -0.244 -0.129

Bonds of each atom but hydrogen, with their lengths:
C2: C9 1.459, C17 1.209
C4: C8 1.362, O15 1.366, C17 1.413
F5: C12 1.384
C8: H3 1.074, C4 1.362, C14 1.427
C9: C2 1.459, H6 1.090, H11 1.090, C12 1.518
C12: F5 1.384, C9 1.518, H10 1.088, H13 1.089
C14: H7 1.075, C8 1.427, C16 1.356
O15: C4 1.366, C16 1.357
C16: H1 1.074, C14 1.356, O15 1.357
C17: C2 1.209, C4 1.413

Triple bond: C2#C17
Aromatic bonds: C4:C8, C4:O15, C8:C14, C14:C16, O15:C16

SMILES: FCCC#Cc1ccco1

Atoms in the order of the SMILES: F5, C12, C9, C2, C17, C4, C8, C14, C16, O15

atom x y z
C1 -0.421 -1.983 1.118
C2 1.851 1.014 -1.870
N3 -2.750 -1.837 -0.725
Si4 0.579 1.565 -0.621
N5 -0.147 -0.952 0.235
H6 2.454 -0.621 0.685
C7 -1.288 -2.984 0.885
H8 0.155 -1.964 2.035
H9 3.299 0.268 2.789
H10 1.195 3.960 -0.614
H11 -1.858 2.017 -0.711
C12 0.454 0.269 0.765
H13 1.631 0.008 -2.229
C14 -2.083 -3.107 -0.382
H15 -0.915 -0.812 -0.411
H16 -1.421 0.783 -1.890
H17 -1.419 -3.345 -1.218
H18 -3.383 -1.581 0.023
H19 -0.159 0.712 1.565
C20 1.068 3.191 0.151
H21 0.307 3.539 0.850
H22 -3.309 -1.952 -1.560
H23 1.663 1.064 3.125
H24 2.853 1.007 -1.438
H25 -1.378 -3.762 1.628
H26 -2.787 -3.937 -0.286
H27 -1.067 2.477 -2.218
H28 1.864 1.684 -2.730
C29 2.285 0.466 2.471
C30 1.816 -0.008 1.315
C31 -1.097 1.719 -1.433
H32 2.008 3.099 0.695

Bonds of each atom but hydrogen, with their lengths:
C1: N5 1.385, C7 1.345, H8 1.083
C2: Si4 1.866, H13 1.091, H24 1.091, H28 1.090
N3: C14 1.475, H18 1.013, H22 1.011
Si4: C2 1.866, C12 1.902, C20 1.865, C31 1.869
N5: C1 1.385, C12 1.460, H15 1.013
C7: C1 1.345, C14 1.501, H25 1.080
C12: Si4 1.902, N5 1.460, H19 1.101, C30 1.495
C14: N3 1.475, C7 1.501, H17 1.094, H26 1.093
C20: Si4 1.865, H10 1.092, H21 1.090, H32 1.090
C29: H9 1.081, H23 1.083, C30 1.335
C30: H6 1.086, C12 1.495, C29 1.335
C31: Si4 1.869, H11 1.091, H16 1.091, H27 1.092

Double bonds: C1=C7, C29=C30

SMILES: C=C[C@H](N/C=C\CN)[Si](C)(C)C

Atoms in the order of the SMILES: C29, C30, C12, N5, C1, C7, C14, N3, Si4, C31, C20, C2

atom x y z
Br1 1.252 -1.793 -1.402
O2 -1.417 1.936 0.474
H3 -0.060 0.024 1.774
H4 -1.361 -2.137 1.403
H5 1.362 2.105 0.299
C6 -0.977 -1.615 0.540
C7 -0.233 -0.320 0.764
H8 1.136 -2.001 1.077
S9 -0.636 1.023 -0.306
H10 0.705 2.637 -1.272
H11 -1.587 -1.636 -0.353
H12 1.555 1.066 -1.158
C13 0.921 1.780 -0.639
C14 0.493 -1.562 0.331
O15 -1.154 0.494 -1.532

Bonds of each atom but hydrogen, with their lengths:
Br1: C14 1.906
O2: S9 1.432
C6: H4 1.079, C7 1.510, H11 1.082, C14 1.486
C7: H3 1.081, C6 1.510, S9 1.764, C14 1.502
S9: O2 1.432, C7 1.764, C13 1.763, O15 1.432
C13: H5 1.086, S9 1.763, H10 1.087, H12 1.087
C14: Br1 1.906, C6 1.486, C7 1.502, H8 1.078
O15: S9 1.432

Double bonds: O2=S9, S9=O15

SMILES: CS(=O)(=O)[C@H]1C[C@H]1Br

Atoms in the order of the SMILES: C13, S9, O2, O15, C7, C6, C14, Br1

atom x y z
C1 -4.202 -0.526 0.914
H2 -4.378 0.485 1.273
C3 2.430 -1.376 -1.914
H4 2.226 -0.963 -2.900
S5 3.313 -0.182 -0.893
H6 -0.035 1.483 -0.433
H7 3.074 -2.246 -2.020
O8 -2.881 -0.953 1.255
C9 1.981 1.926 0.382
H10 1.499 -1.670 -1.435
H11 -4.870 -1.227 1.401
H12 1.490 -0.676 1.172
O13 -2.121 0.787 0.058
C14 -0.584 -0.712 1.148
C15 -1.899 -0.184 0.744
H16 -4.341 -0.547 -0.163
H17 2.577 1.618 1.228
H18 1.827 2.989 0.286
H19 1.970 1.628 -1.800
H20 -0.610 -1.598 1.765
C21 0.598 -0.179 0.806
C22 2.101 1.109 -0.860
C23 0.838 1.012 -0.011

Bonds of each atom but hydrogen, with their lengths:
C1: H2 1.087, O8 1.430, H11 1.084, H16 1.086
C3: H4 1.088, S5 1.802, H7 1.088, H10 1.087
S5: C3 1.802, C22 1.771
O8: C1 1.430, C15 1.348
C9: H17 1.080, H18 1.078, C22 1.491, C23 1.515
O13: C15 1.209
C14: C15 1.474, H20 1.080, C21 1.341
C15: O8 1.348, O13 1.209, C14 1.474
C21: H12 1.085, C14 1.341, C23 1.464
C22: S5 1.771, C9 1.491, H19 1.082, C23 1.525
C23: H6 1.078, C9 1.515, C21 1.464, C22 1.525

Double bonds: O13=C15, C14=C21

SMILES: COC(=O)/C=C\[C@H]1C[C@H]1SC

Atoms in the order of the SMILES: C1, O8, C15, O13, C14, C21, C23, C9, C22, S5, C3

atom x y z
H1 -2.290 -2.235 -0.043
C2 -1.385 0.107 1.779
H3 1.214 -3.029 -0.802
C4 -2.223 -1.157 0.074
H5 0.868 1.155 1.645
H6 3.315 1.627 -0.484
H7 -0.918 -0.314 -1.481
C8 -0.795 0.637 0.486
H9 0.559 -1.989 -2.089
O10 -2.260 -0.873 1.488
H11 2.666 3.258 -0.358
O12 -1.131 0.467 2.891
H13 -0.515 -3.086 -1.187
C14 0.360 -2.435 -1.111
C15 1.206 1.723 -0.317
C16 -0.898 -0.581 -0.424
H17 -3.078 -0.678 -0.404
H18 -1.480 1.395 0.091
O19 0.183 -1.429 -0.134
N20 0.499 1.192 0.711
H21 2.779 2.237 1.092
O22 0.749 1.762 -1.448
C23 2.577 2.244 0.024

Bonds of each atom but hydrogen, with their lengths:
C2: C8 1.517, O10 1.346, O12 1.196
C4: H1 1.086, O10 1.443, C16 1.528, H17 1.090
C8: C2 1.517, C16 1.524, H18 1.095, N20 1.426
O10: C2 1.346, C4 1.443
O12: C2 1.196
C14: H3 1.085, H9 1.093, H13 1.093, O19 1.413
C15: N20 1.356, O22 1.220, C23 1.506
C16: C4 1.528, H7 1.090, C8 1.524, O19 1.404
O19: C14 1.413, C16 1.404
N20: H5 1.005, C8 1.426, C15 1.356
O22: C15 1.220
C23: H6 1.088, H11 1.087, C15 1.506, H21 1.087

Double bonds: C2=O12, C15=O22

SMILES: CO[C@H]1COC(=O)[C@H]1NC(C)=O

Atoms in the order of the SMILES: C14, O19, C16, C4, O10, C2, O12, C8, N20, C15, C23, O22

atom x y z
H1 -1.641 -1.296 -0.728
O2 0.021 0.710 -1.634
F3 -1.745 -0.543 1.111
H4 0.454 2.557 -1.098
N5 0.988 1.419 0.257
C6 -1.102 -1.343 0.216
F7 -1.164 -2.609 0.695
C8 0.413 0.460 -0.504
O9 0.900 2.713 -0.245
H10 0.786 -0.950 1.103
C11 0.338 -0.912 0.111
H12 0.888 1.402 1.259
H13 0.863 -1.606 -0.543

Bonds of each atom but hydrogen, with their lengths:
O2: C8 1.222
F3: C6 1.362
N5: C8 1.353, O9 1.391, H12 1.007
C6: H1 1.088, F3 1.362, F7 1.355, C11 1.507
F7: C6 1.355
C8: O2 1.222, N5 1.353, C11 1.505
O9: H4 0.975, N5 1.391
C11: C6 1.507, C8 1.505, H10 1.089, H13 1.089

Double bond: O2=C8

SMILES: O=C(CC(F)F)NO

Atoms in the order of the SMILES: O2, C8, C11, C6, F3, F7, N5, O9

atom x y z
H1 -1.347 0.021 -0.548
C2 -0.414 -2.054 3.069
N3 1.094 -0.293 1.880
H4 3.437 0.532 -0.395
H5 2.859 0.757 1.935
H6 1.654 1.773 -1.743
C7 2.619 -0.087 -0.019
C8 -2.579 1.781 -0.500
H9 1.634 1.559 0.959
C10 0.233 0.645 -2.886
H11 -1.487 1.581 2.068
H12 -3.130 2.391 0.216
C13 -0.352 -0.599 -3.097
H14 -1.846 2.421 -0.992
C15 1.195 0.804 -1.895
H16 -2.634 -0.050 0.641
C17 0.029 -1.679 -2.307
H18 -0.422 -2.649 -2.463
H19 -1.096 -0.727 -3.871
C20 2.043 0.582 1.232
H21 -0.247 1.826 0.843
H22 -1.235 -2.602 3.518
C23 -0.925 1.090 1.270
H24 3.036 -1.053 0.266
C25 -1.895 0.610 0.188
H26 0.322 -1.777 3.820
H27 -0.056 1.490 -3.496
C28 0.990 -1.513 -1.314
O29 -1.004 -0.896 2.488
H30 -3.281 1.437 -1.259
H31 0.079 -2.655 2.307
H32 1.281 -2.354 -0.698
C33 1.590 -0.274 -1.099
C34 -0.149 -0.044 1.876

Bonds of each atom but hydrogen, with their lengths:
C2: H22 1.084, H26 1.087, O29 1.424, H31 1.089
N3: C20 1.444, C34 1.268
C7: H4 1.093, C20 1.531, H24 1.090, C33 1.503
C8: H12 1.090, H14 1.090, C25 1.521, H30 1.090
C10: C13 1.391, C15 1.390, H27 1.082
C13: C10 1.391, C17 1.391, H19 1.081
C15: H6 1.083, C10 1.390, C33 1.397
C17: C13 1.391, H18 1.081, C28 1.392
C20: N3 1.444, H5 1.091, C7 1.531, H9 1.094
C23: H11 1.093, H21 1.088, C25 1.530, C34 1.502
C25: H1 1.090, C8 1.521, H16 1.089, C23 1.530
C28: C17 1.392, H32 1.082, C33 1.393
O29: C2 1.424, C34 1.353
C33: C7 1.503, C15 1.397, C28 1.393
C34: N3 1.268, C23 1.502, O29 1.353

Double bond: N3=C34
Aromatic bonds: C10:C13, C10:C15, C13:C17, C15:C33, C17:C28, C28:C33

SMILES: CCC/C(=N\CCc1ccccc1)OC

Atoms in the order of the SMILES: C8, C25, C23, C34, N3, C20, C7, C33, C28, C17, C13, C10, C15, O29, C2